Torsional profiles of F[C@@H]1N[C@@H]1OC(F)(F)F, computed (isolated molecules, the rest relaxed at each angle, atoms numbered as in the SMILES, hydrogens last, ±0.1 kcal/mol)

{"c4_o5_c6_f7_angle_degrees": 0, "energy_kcal_per_mol": 2.0}
{"c4_o5_c6_f7_angle_degrees": 30, "energy_kcal_per_mol": 1.0}
{"c4_o5_c6_f7_angle_degrees": 60, "energy_kcal_per_mol": 0.0}
{"c4_o5_c6_f7_angle_degrees": 90, "energy_kcal_per_mol": 1.3}
{"c4_o5_c6_f7_angle_degrees": 120, "energy_kcal_per_mol": 2.0}
{"c4_o5_c6_f7_angle_degrees": 150, "energy_kcal_per_mol": 1.0}
{"c4_o5_c6_f7_angle_degrees": 180, "energy_kcal_per_mol": 0.0}
{"c4_o5_c6_f7_angle_degrees": 210, "energy_kcal_per_mol": 1.3}
{"c4_o5_c6_f7_angle_degrees": 240, "energy_kcal_per_mol": 2.0}
{"c4_o5_c6_f7_angle_degrees": 270, "energy_kcal_per_mol": 0.9}
{"c4_o5_c6_f7_angle_degrees": 300, "energy_kcal_per_mol": 0.0}
{"c4_o5_c6_f7_angle_degrees": 330, "energy_kcal_per_mol": 1.3}